Computed vibrations (gas phase, harmonic)

O=C(O)CC/C=N\O, C4H7NO3:

Frequencies (harmonic, cm-1): 50, 54, 113, 187, 275, 336, 409, 466, 518, 583, 615, 658, 704, 824, 863, 892, 924, 1003, 1021, 1107, 1173, 1217, 1262, 1319, 1328, 1380, 1381, 1427, 1471, 1483, 1707, 1815, 3064, 3076, 3114, 3132, 3205, 3772, 3848
Zero-point energy: 74.0 kcal/mol
Entropy at 298.15 K (vibrations below 60 cm^-1 counted as 60): 380.4 J/(mol K)
Rotational constants (GHz): 4.091, 1.152, 1.070

O=C/C(CC1CC1)=N\O, C6H9NO2:

Frequencies (harmonic, cm-1): 57, 65, 113, 137, 235, 275, 306, 343, 363, 438, 512, 548, 661, 778, 803, 830, 852, 903, 949, 992, 995, 1026, 1050, 1077, 1136, 1152, 1204, 1224, 1258, 1300, 1336, 1392, 1415, 1433, 1470, 1478, 1519, 1670, 1737, 3048, 3053, 3107, 3142, 3147, 3182, 3229, 3242, 3850
Zero-point energy: 91.5 kcal/mol
Entropy at 298.15 K (vibrations below 60 cm^-1 counted as 60): 401.2 J/(mol K)
Rotational constants (GHz): 2.477, 1.091, 0.852

O=C/C(C[C@H]1CO1)=N\O, C5H7NO3:

Frequencies (harmonic, cm-1): 59, 93, 108, 232, 304, 315, 330, 375, 432, 508, 544, 720, 794, 818, 853, 905, 926, 975, 1007, 1050, 1095, 1112, 1166, 1173, 1219, 1276, 1297, 1366, 1432, 1445, 1479, 1513, 1536, 1613, 1718, 3022, 3047, 3114, 3122, 3144, 3219, 3399
Zero-point energy: 77.0 kcal/mol
Entropy at 298.15 K (vibrations below 60 cm^-1 counted as 60): 382.9 J/(mol K)
Rotational constants (GHz): 2.773, 1.205, 1.063

O=C/C(CCO)=N/O, C4H7NO3:

Frequencies (harmonic, cm-1): 26, 126, 153, 208, 248, 288, 360, 426, 487, 510, 524, 617, 674, 779, 899, 982, 1012, 1025, 1080, 1108, 1209, 1245, 1319, 1364, 1372, 1387, 1433, 1465, 1476, 1528, 1674, 1745, 3002, 3014, 3066, 3098, 3138, 3743, 3826
Zero-point energy: 73.8 kcal/mol
Entropy at 298.15 K (vibrations below 60 cm^-1 counted as 60): 375.8 J/(mol K)
Rotational constants (GHz): 2.895, 1.588, 1.090

O=C/C(CCO)=N\O, C4H7NO3:

Frequencies (harmonic, cm-1): 52, 108, 146, 198, 233, 277, 322, 370, 443, 480, 500, 607, 643, 768, 870, 941, 995, 1020, 1077, 1106, 1209, 1232, 1274, 1372, 1400, 1408, 1437, 1440, 1463, 1512, 1676, 1742, 3026, 3049, 3051, 3090, 3112, 3815, 3844
Zero-point energy: 73.3 kcal/mol
Entropy at 298.15 K (vibrations below 60 cm^-1 counted as 60): 382.4 J/(mol K)
Rotational constants (GHz): 2.731, 1.524, 1.028